Electron affinities of radicals, computed (gas phase, 298.15 K, machine-learned potential, ±0.5 kcal/mol)

radical,anion,electron affinity (kcal/mol)
C=CC=CC=C[NH],C=CC=CC=C[NH-],37.5
CCC=C[O],CCC=C[O-],39.4
CC(C)C1N[C]1C#N,CC(C)C1N[C-]1C#N,40.8
CC(C)C1[N]C1C#N,CC(C)C1[N-]C1C#N,43.6
CC([CH]C#N)C(=O)OO,CC([CH-]C#N)C(=O)OO,48.0
C[C](CC#N)C(=O)OO,C[C-](CC#N)C(=O)OO,58.7
CC(CC#N)C(=O)O[O],CC(CC#N)C(=O)O[O-],69.1